**Tautomeric equilibria, calculated (gas phase, 298.15 K, machine-learned potential, ±1.5 kJ/mol)**

| tautomer A | tautomer B | ΔH (A to B) (kJ/mol) | ΔG (A to B) (kJ/mol) | B at equilibrium (%) |
| --- | --- | --- | --- | --- |
| COCCC(=NO)SC | COCCC(N=O)SC | 71 | 71 | <1 |
| C=CC(=C)OC(=C)O | C=CC(=C)OC(C)=O | -100 | -102 | >99 |
| N=C(O)CO[SiH2]O | NC(=O)CO[SiH2]O | -54 | -53 | >99 |
| NC(O)=CO[SiH2]O | NC(=O)CO[SiH2]O | -104 | -104 | >99 |
| COC(C)N=O | COC(C)=NO | -94 | -94 | >99 |
| CSCSC=C(C)O | CSCSCC(C)=O | -26 | -28 | >99 |
| C=C(O)CSCSC | CSCSCC(C)=O | -43 | -46 | >99 |
| OC(O)=NCF | O=C(O)NCF | -80 | -80 | >99 |